**Tautomers, calculated (gas phase, 298.15 K, ±3 kJ/mol)**

tautomer A: tautomer B, ΔH (A to B) (kJ/mol), ΔG (A to B) (kJ/mol), B at equilibrium (%)
COC(=O)C(OC(F)(F)F)c1ccccc1: COC(O)=C(OC(F)(F)F)c1ccccc1, 94, 95, <1
NC(=O)c1csc(C(F)(F)F)n1: N=C(O)c1csc(C(F)(F)F)n1, 54, 56, <1
C=CC(SC=CC(C)=O)c1cccs1: C=CC(SC=CC(=C)O)c1cccs1, 46, 50, <1